## Torsional profiles of CN(C)[C@@H]1CC=CCC1 (calculated, isolated molecules, the rest relaxed at each angle, atoms numbered as in the SMILES, hydrogens last, ±0.1 kcal/mol)

C1-N2-C4-C5 angle (degrees),torsional energy (kcal/mol)
-150,0.3
-120,3.4
-90,2.0
-60,0.0
-30,0.9
0,4.0
30,2.2
60,0.1
90,2.2
120,7.9
150,5.9
180,1.3